**Conformers of CN(Cc1ccc(N)cc1)C(=O)CC(C)(C)C (calculated, gas phase, atoms numbered as in the SMILES, hydrogens last, from a machine-learned potential, ±0.1 kcal/mol)**

| conformer | shape | energy above the lowest (kcal/mol) |
| --- | --- | --- |
| 1 | C1-N2-C3-C4 73°; N2-C3-C4-C5 -106°; C6-C7-N8-H25 -27°; C1-N2-C11-O12 -170°; N2-C11-C13-C14 -101° | 0.00 |
| 2 | C1-N2-C3-C4 -68°; N2-C3-C4-C5 -73°; C6-C7-N8-H25 -27°; C1-N2-C11-O12 168°; N2-C11-C13-C14 179° | 0.53 |
| 3 | C1-N2-C3-C4 79°; N2-C3-C4-C5 -162°; C6-C7-N8-H25 27°; C1-N2-C11-O12 5°; N2-C11-C13-C14 172° | 0.73 |
| 4 | C1-N2-C3-C4 75°; N2-C3-C4-C5 -110°; C6-C7-N8-H25 -156°; C1-N2-C11-O12 -172°; N2-C11-C13-C14 92° | 0.74 |
| 5 | C1-N2-C3-C4 69°; N2-C3-C4-C5 75°; C6-C7-N8-H25 -156°; C1-N2-C11-O12 -169°; N2-C11-C13-C14 101° | 1.03 |